**Computed isomers (gas phase, 298.15 K)**

C11H12N2O (±3 kJ/mol):

isomer	ΔH relative to the lowest isomer listed (kJ/mol)
CCc1cc(NC(C)=O)ccc1C#N	0
CC(=O)c1cccc2cc(CN)[nH]c12	5
N#CCNC(=O)CCc1ccccc1	37
CCOc1cc2cccnc2cc1N	44
N#Cc1ccc(/C=C(\O)CCN)cc1	89
CC(=O)N/C=C/C=C/c1ccncc1	93
C=C[C@H]1NC(=O)[C@@H]1c1ccc(N)cc1	119
CO/C(CC#N)=N/Cc1ccccc1	142
Cc1ccc(-c2cc(CN)on2)cc1	170
N#Cc1cc2c(c(NO)c1)CCCC2	183
C#CCCNC(=O)Cc1ccncc1	187
C#CC[C@H](Cc1ccc(N)cc1)N=O	416

C13H16N2O2 (±1.1 kJ/mol):

isomer	ΔH relative to the lowest isomer listed (kJ/mol)
C=C[C@H](N/C=C\CC(=O)O)c1ccc(N)cc1	0
C=C[C@H](N/C=C/CC(=O)O)c1ccc(N)cc1	8

C6H12N2O (±0.8 kJ/mol):

isomer	ΔH relative to the lowest isomer listed (kJ/mol)
CC(C)[C@H]1C(=O)N[C@@H]1N	0
CC(C)[C@H]1C(=O)N[C@H]1N	5

C11H12N2O (±3 kJ/mol):

isomer	ΔH relative to the lowest isomer listed (kJ/mol)
Cc1ccc([C@H](C#N)CC(N)=O)cc1	0
CCc1cccc(Oc2c[nH]cn2)c1	90
C/N=C(/CO)Cc1ccc(C#N)cc1	131
N#Cc1ccc(C[C@H](N)[C@H]2CO2)cc1	185
N#CCC/C(Cc1ccccc1)=N\O	205

C8H12F2O (±0.9 kJ/mol):

isomer	ΔH relative to the lowest isomer listed (kJ/mol)
FC(F)[C@H]1CC[C@H]([C@H]2CO2)C1	0
FC(F)[C@H]1CC[C@@H]([C@@H]2CO2)C1	1
FC(F)[C@H]1CC[C@H]([C@@H]2CO2)C1	1
FC(F)[C@H]1CC[C@@H]([C@H]2CO2)C1	1

C4H5FO4 (±0.8 kJ/mol):

isomer	ΔH relative to the lowest isomer listed (kJ/mol)
O=C[C@]1(O)CO[C@H](F)O1	0
O=C[C@]1(O)CO[C@@H](F)O1	2

C14H19ClN2OSSi (±1.3 kJ/mol):

isomer	ΔH relative to the lowest isomer listed (kJ/mol)
C[Si](C)(C)[C@H]1SC[C@@H]([C@H](Cl)c2cnoc2)c2c[nH]cc21	0
C[Si](C)(C)[C@H]1SC[C@H]([C@@H](Cl)c2cnoc2)c2c[nH]cc21	4
C[Si](C)(C)[C@H]1SC[C@@H]([C@@H](Cl)c2cnoc2)c2c[nH]cc21	5
C[Si](C)(C)[C@H]1SC[C@H]([C@H](Cl)c2cnoc2)c2c[nH]cc21	8

C6H11N3OS (±2 kJ/mol):

isomer	ΔH relative to the lowest isomer listed (kJ/mol)
NC[C@H](CO)c1csc(N)n1	0
CNc1c(N)nsc1COC	76
C=CCNC(=S)NNC(C)=O	84
CN(C)[C@H](O)Cc1nncs1	106
C[C@H](CCCO)c1nnns1	131